## Computed reaction thermochemistry (isolated molecules, 298.15 K, ±1 kcal/mol)

reaction,heat of reaction (kcal/mol),ΔG (kcal/mol)
O=C(O)Cn1cncn1 + methylamine (CN) → CNC(=O)Cn1cncn1 + water (O),-10.7,-10.4
O=C(O)Cn1cncn1 + nitric acid (O[N+](=O)[O-]) → O=C(O)Cn1ncnc1[N+](=O)[O-] + water (O),-22.4,-20.9
O=C(O)N(C(=O)Nc1cc[nH]c1)C1CNc2sc(O)nc21 + chlorine (ClCl) → O=C(O)N(C(=O)Nc1cc[nH]c1Cl)C1CNc2sc(O)nc21 + hydrogen chloride (Cl),-25.8,-25.1
O=C(O)N(C(=O)Nc1cc[nH]c1)C1CNc2sc(O)nc21 + chlorine (ClCl) → O=C(O)N(C(=O)Nc1cc[nH]c1)C1(Cl)CNc2sc(O)nc21 + hydrogen chloride (Cl),-23.8,-23.2
O=C(O)N(Cc1ccccc1)c1ncccn1 + nitric acid (O[N+](=O)[O-]) → O=C(O)N(Cc1ccccc1)c1ncc([N+](=O)[O-])cn1 + water (O),-25.7,-24.1
O=C(O)N(Cc1ccccc1)c1ncccn1 + nitric acid (O[N+](=O)[O-]) → O=C(O)N(Cc1cccc([N+](=O)[O-])c1)c1ncccn1 + water (O),-31.6,-29.8